## Isomers of C11H12O4, calculated (gas phase, 298.15 K, from a machine-learned potential, ±0.03 eV)

isomer	enthalpy above the lowest of these (eV)
CC(=O)OCC(=O)[C@H](O)c1ccccc1	0.000
CC(=O)CC(=O)[C@H](O)Oc1ccccc1	0.523
COc1ccc(C(=O)/C=C/C(O)O)cc1	1.113